Conformers, calculated (gas phase, atoms numbered as in the SMILES, hydrogens last, from a machine-learned potential, ±0.4 kJ/mol)

**O=[N+]([O-])c1ccc(/C=C/C=C\[C@H]2CO2)cc1**

conformer: shape | energy above the lowest (kJ/mol)
1: O1-N2-C4-C5 180°; C6-C7-C8-C9 -171°; C8-C9-C10-C11 -178°; C10-C11-C12-C13 149° | 0.00
2: O1-N2-C4-C5 -179°; C6-C7-C8-C9 -1°; C8-C9-C10-C11 179°; C10-C11-C12-C13 -74° | 1.22
3: O1-N2-C4-C5 180°; C6-C7-C8-C9 -176°; C8-C9-C10-C11 -178°; C10-C11-C12-C13 -80° | 1.27
4: O1-N2-C4-C5 -179°; C6-C7-C8-C9 -169°; C8-C9-C10-C11 38°; C10-C11-C12-C13 -180° | 12.65

**O=[N+]([O-])c1ccc(/C=C\C=C\[C@H]2CO2)cc1**

1: O1-N2-C4-C5 -180°; C6-C7-C8-C9 -141°; C8-C9-C10-C11 -175°; C10-C11-C12-C13 153° | 0.00
2: O1-N2-C4-C5 -180°; C6-C7-C8-C9 39°; C8-C9-C10-C11 -176°; C10-C11-C12-C13 -70° | 2.04

**C/C(=C/C(C)(C)C)c1ccc(N)cc1**

1: C2-C3-C4-C5 -93°; C1-C2-C8-C9 -103°; C10-C11-N12-H30 -28° | 0.00
2: C2-C3-C4-C5 146°; C1-C2-C8-C9 -101°; C10-C11-N12-H30 -27° | 0.10
3: C2-C3-C4-C5 -64°; C1-C2-C8-C9 -89°; C10-C11-N12-H30 27° | 2.11

**C/C(=C\C(C)(C)C)c1ccc(N)cc1**

1: C2-C3-C4-C5 -65°; C1-C2-C8-C9 -33°; C10-C11-N12-H30 156° | 0.00
2: C2-C3-C4-C5 -61°; C1-C2-C8-C9 -148°; C10-C11-N12-H30 -28° | 0.02

**COCC[C@H](Cl)CO**

1: C1-O2-C3-C4 -177°; O2-C3-C4-C5 77°; C3-C4-C5-Cl6 72°; C4-C5-C7-O8 -54°; C5-C7-O8-H19 78°; hydrogen bond O8-H···O2 1.99 Å | 0.00
2: C1-O2-C3-C4 -176°; O2-C3-C4-C5 -79°; C3-C4-C5-Cl6 -171°; C4-C5-C7-O8 -73°; C5-C7-O8-H19 69°; hydrogen bond O8-H···O2 1.82 Å | 4.09
3: C1-O2-C3-C4 178°; O2-C3-C4-C5 -59°; C3-C4-C5-Cl6 -64°; C4-C5-C7-O8 59°; C5-C7-O8-H19 61° | 4.13
4: C1-O2-C3-C4 178°; O2-C3-C4-C5 54°; C3-C4-C5-Cl6 177°; C4-C5-C7-O8 53°; C5-C7-O8-H19 62° | 5.95
5: C1-O2-C3-C4 179°; O2-C3-C4-C5 54°; C3-C4-C5-Cl6 -179°; C4-C5-C7-O8 -180°; C5-C7-O8-H19 -56° | 9.07

**NCCSSCN**

1: H8-N1-C2-C3 58°; N1-C2-C3-S4 -60°; C2-C3-S4-S5 -67°; C3-S4-S5-C6 -86°; S4-S5-C6-N7 -59° | 0.00
2: H8-N1-C2-C3 49°; N1-C2-C3-S4 57°; C2-C3-S4-S5 63°; C3-S4-S5-C6 -105°; S4-S5-C6-N7 72°; hydrogen bond N7-H···N1 2.18 Å | 1.89
3: H8-N1-C2-C3 -61°; N1-C2-C3-S4 180°; C2-C3-S4-S5 -69°; C3-S4-S5-C6 -88°; S4-S5-C6-N7 -60° | 3.05
4: H8-N1-C2-C3 58°; N1-C2-C3-S4 -178°; C2-C3-S4-S5 -65°; C3-S4-S5-C6 95°; S4-S5-C6-N7 58° | 3.58
5: H8-N1-C2-C3 -72°; N1-C2-C3-S4 177°; C2-C3-S4-S5 67°; C3-S4-S5-C6 -95°; S4-S5-C6-N7 -58° | 4.82